Computed positions (Å) and forces (eV/Å, ±0.009), distorted molecules. Atoms in the order of the SMILES, hydrogens last

# CC[C@@H]1CO1

Energy above the relaxed shape: 2.79 eV

atom x y z Fx Fy Fz
C1 0.97 1.16 0.99 -1.28 -2.51 4.60
C2 0.79 0.21 -0.09 -2.75 -5.74 4.36
C3 -0.62 -0.63 -0.09 8.84 -0.49 7.76
C4 -1.28 -0.96 -1.22 -2.42 -6.99 -3.62
O5 -1.65 0.03 -0.47 -6.30 7.67 1.47
H6 1.88 1.62 0.91 2.15 1.32 0.06
H7 0.18 1.84 1.08 -0.98 1.17 0.13
H8 0.99 0.52 2.17 -0.02 1.83 -3.54
H9 1.49 -0.58 0.05 0.74 -0.37 -0.34
H10 0.81 0.52 -0.99 0.66 2.75 -5.99
H11 -0.69 -1.21 0.91 -0.15 0.60 -1.74
H12 -0.90 -0.74 -2.16 0.49 0.06 -1.82
H13 -1.98 -1.84 -1.04 1.03 0.68 -1.33

# COC/C(CCCl)=N\O

Energy above the relaxed shape: 0.94 eV

atom x y z Fx Fy Fz
C1 1.01 0.42 -2.52 -2.08 -3.53 -0.81
O2 0.41 -0.16 -1.29 1.08 0.42 -2.25
C3 0.71 0.69 -0.24 -0.03 1.06 0.25
C4 0.22 0.08 1.03 -0.70 -0.57 -1.84
C5 -0.53 -1.19 1.07 1.66 -2.57 -2.20
C6 -1.92 -1.11 0.40 0.45 1.01 5.81
Cl7 -2.65 -2.64 0.48 -0.91 -1.85 -0.36
N8 0.33 0.67 2.11 0.64 1.83 3.02
O9 1.02 1.91 1.97 -0.11 -0.19 0.01
H10 0.69 -0.31 -3.39 0.64 1.21 1.73
H11 2.09 0.41 -2.50 0.22 0.41 0.32
H12 0.50 1.33 -2.74 0.15 1.10 0.00
H13 0.26 1.70 -0.37 0.08 -0.58 0.09
H14 1.78 0.89 -0.15 0.22 -0.14 -0.03
H15 -0.43 -1.65 2.08 -0.90 0.59 -0.70
H16 0.02 -1.93 0.38 -0.46 1.04 1.14
H17 -2.49 -0.47 1.11 -0.04 -0.09 -0.88
H18 -1.91 -0.72 -0.53 0.22 1.09 -3.11
H19 1.05 2.25 2.87 -0.10 -0.25 -0.18

# CCCC[C@@H](F)Cl

Energy above the relaxed shape: 0.68 eV

atom x y z Fx Fy Fz
C1 -0.14 -1.26 -2.24 0.00 0.00 0.01
C2 0.33 -0.11 -1.36 0.02 -0.01 -0.01
C3 -0.16 -0.24 0.08 0.00 0.05 -0.01
C4 0.31 0.92 0.95 0.73 -0.09 -0.15
C5 -0.08 0.77 2.40 5.25 -0.79 -0.91
F6 0.48 1.78 3.13 0.90 0.58 0.34
Cl7 -1.63 0.83 2.60 -7.53 0.31 0.96
H8 -1.23 -1.29 -2.28 0.00 -0.01 0.00
H9 0.20 -2.22 -1.84 0.00 0.00 -0.01
H10 0.23 -1.16 -3.25 0.00 0.00 0.01
H11 1.42 -0.07 -1.36 -0.03 0.00 0.00
H12 -0.02 0.84 -1.77 0.00 0.01 0.00
H13 0.19 -1.18 0.50 0.01 -0.01 0.01
H14 -1.25 -0.29 0.09 0.01 -0.01 -0.02
H15 -0.09 1.86 0.58 -0.04 0.01 0.04
H16 1.40 0.98 0.93 0.01 0.01 -0.13
H17 0.24 -0.18 2.83 0.67 -0.04 -0.13

# O=C(O)CC(=O)OCB(O)O

Energy above the relaxed shape: 0.33 eV

atom x y z Fx Fy Fz
O1 -0.21 0.11 -2.05 0.39 0.75 0.09
C2 -0.64 -1.00 -1.96 -0.35 0.05 -0.08
O3 -0.95 -1.73 -3.03 -0.21 -0.68 0.09
C4 -0.94 -1.73 -0.70 2.56 -0.16 1.33
C5 -0.68 -0.85 0.54 3.26 -1.21 -2.87
O6 -1.48 -0.26 1.12 -3.15 1.67 2.13
O7 0.66 -0.70 0.75 -0.69 -1.62 -1.23
C8 1.01 0.25 1.70 -0.23 1.54 1.30
B9 0.84 1.77 1.18 0.45 -1.58 0.68
O10 1.10 2.72 2.10 0.03 1.17 0.21
O11 0.53 2.10 -0.07 -0.63 -0.55 -2.10
H12 -0.77 -1.20 -3.81 0.12 0.29 -0.32
H13 -1.93 -2.04 -0.67 -1.73 -0.63 -0.11
H14 -0.26 -2.61 -0.66 -0.59 0.51 -0.06
H15 2.04 0.04 1.96 0.15 0.04 0.01
H16 0.41 0.14 2.62 0.28 -0.06 -0.36
H17 1.02 3.60 1.71 0.05 -0.46 0.28
H18 0.34 1.36 -0.72 0.28 0.95 1.01

# C=CCCC(=N)OCCC#N

Energy above the relaxed shape: 2.13 eV

atom x y z Fx Fy Fz
C1 -0.06 -0.83 -2.43 -6.95 2.65 -0.07
C2 -1.11 0.12 -2.14 3.55 -5.32 -1.38
C3 -0.80 1.29 -1.40 -1.84 3.32 2.00
C4 -1.56 1.40 -0.01 -0.11 -4.13 -0.20
C5 -1.01 0.27 0.95 -3.88 0.08 -1.57
N6 -1.74 -0.70 1.43 0.23 1.03 -0.37
O7 0.29 0.30 1.04 1.24 -0.21 0.52
C8 0.85 -0.79 1.78 -0.22 1.00 0.04
C9 2.31 -0.59 1.75 0.25 2.62 -1.37
C10 2.84 -0.57 0.39 2.77 -1.74 -10.13
N11 3.20 -0.70 -0.85 -2.75 1.21 9.73
H12 -0.38 -1.68 -2.98 0.21 -0.79 -0.30
H13 0.89 -0.68 -2.14 3.17 0.55 0.80
H14 -2.14 -0.17 -2.33 0.29 0.32 -0.17
H15 0.25 1.48 -1.21 0.19 -0.19 -0.20
H16 -1.24 2.16 -1.91 0.52 -0.02 -0.19
H17 -2.67 1.25 -0.06 1.01 -0.03 -0.42
H18 -1.43 2.32 0.40 0.73 2.57 1.14
H19 -2.74 -0.58 1.17 1.33 0.13 0.27
H20 0.48 -0.71 2.80 -0.19 -0.41 0.30
H21 0.60 -1.71 1.32 -0.60 -0.86 -0.20
H22 2.58 0.39 2.13 -0.22 0.32 0.37
H23 2.83 -1.25 2.33 1.27 -2.09 1.39

# C/N=C(\Cc1cccs1)OC

Energy above the relaxed shape: 0.46 eV

atom x y z Fx Fy Fz
C1 -0.46 0.76 2.20 -0.37 0.74 -0.94
N2 -1.31 -0.09 1.40 -0.66 0.51 0.87
C3 -0.80 -0.92 0.61 0.27 -0.21 -0.98
C4 0.65 -1.13 0.30 1.14 -1.52 0.00
C5 1.17 -0.07 -0.63 0.05 -0.21 -0.64
C6 2.13 0.86 -0.43 0.11 1.25 -0.93
C7 2.35 1.77 -1.60 0.49 -2.13 3.91
C8 1.61 1.35 -2.59 -1.90 0.38 -4.19
S9 0.57 0.02 -2.26 0.22 0.26 0.33
O10 -1.56 -1.66 -0.22 -0.06 -0.16 0.29
C11 -2.97 -1.48 -0.07 0.23 -2.37 -0.16
H12 -0.20 1.66 1.60 -0.21 -0.43 0.55
H13 0.46 0.29 2.49 0.65 -0.30 0.36
H14 -1.01 1.06 3.09 0.04 0.10 0.06
H15 0.80 -2.19 -0.13 -0.25 1.67 0.56
H16 1.26 -1.06 1.22 -0.29 -0.13 -0.29
H17 2.66 0.98 0.50 0.08 -0.03 0.28
H18 3.08 2.52 -1.58 0.68 1.00 -0.19
H19 1.54 1.84 -3.60 0.10 -0.70 1.19
H20 -3.39 -2.22 -0.77 0.04 0.67 0.20
H21 -3.30 -1.76 0.93 0.15 0.22 0.08
H22 -3.23 -0.49 -0.28 -0.52 1.41 -0.35